## Conformers of N#C[C@]1(CCC[C@H]2C[C@@H]3CC[C@@H]3[C@@H](C(N)=O)S2)CCCS1, calculated (isolated molecules, atoms numbered as in the SMILES, hydrogens last, ±0.004 eV)

conformer: shape | energy above the lowest (eV)
- 1: C2-C3-C4-C5 -54°; C3-C4-C5-C6 173°; C4-C5-C6-C7 -54°; C5-C6-C7-C8 -171°; C12-C13-C14-N15 -168° | 0.000
- 2: C2-C3-C4-C5 59°; C3-C4-C5-C6 180°; C4-C5-C6-C7 174°; C5-C6-C7-C8 64°; C12-C13-C14-N15 173° | 0.023
- 3: C2-C3-C4-C5 -58°; C3-C4-C5-C6 179°; C4-C5-C6-C7 -180°; C5-C6-C7-C8 72°; C12-C13-C14-N15 140° | 0.063
- 4: C2-C3-C4-C5 59°; C3-C4-C5-C6 178°; C4-C5-C6-C7 59°; C5-C6-C7-C8 57°; C12-C13-C14-N15 84° | 0.070
- 5: C2-C3-C4-C5 179°; C3-C4-C5-C6 179°; C4-C5-C6-C7 172°; C5-C6-C7-C8 59°; C12-C13-C14-N15 168° | 0.091